Bond strengths, calculated (isolated molecules, 298.15 K, some bonds left out, ±2 kJ/mol):

CC(=O)Nc1nc(CN)c[nH]1:

bond  radicals formed                                  bond dissociation enthalpy (kJ/mol)
C-N   [CH2]c1c[nH]c(NC(C)=O)n1 + amino radical, [NH2]  311
C-N   acetyl radical, C[C]=O + [NH]c1nc(CN)c[nH]1      339
C-H   CC(=O)Nc1nc([CH]N)c[nH]1 + hydrogen atom, [H]    342
N-H   CC(=O)NC1=NC(CN)=C[N]1 + hydrogen atom, [H]      372
C-C   methyl radical, [CH3] + NCc1c[nH]c(N[C]=O)n1     382
N-H   CC(=O)[N]c1nc(CN)c[nH]1 + hydrogen atom, [H]     383
C-H   [CH2]C(=O)Nc1nc(CN)c[nH]1 + hydrogen atom, [H]   409
N-H   CC(=O)Nc1nc(C[NH])c[nH]1 + hydrogen atom, [H]    419
C-C   CC(=O)Nc1n[c]c[nH]1 + [CH2]N                     429
C-N   CC([NH])=O + NCc1c[nH][c]n1                      505
C-H   CC(=O)Nc1nc(CN)[c][nH]1 + hydrogen atom, [H]     506

CC(C)(C)c1ccc2cccc(CN)c2c1:

bond  radicals formed                                       bond dissociation enthalpy (kJ/mol)
C-N   [CH2]c1cccc2ccc(C(C)(C)C)cc12 + amino radical, [NH2]  302
C-C   methyl radical, [CH3] + C[C](C)c1ccc2cccc(CN)c2c1     316
C-H   CC(C)(C)c1ccc2cccc([CH]N)c2c1 + hydrogen atom, [H]    334
C-C   CC(C)(C)c1ccc2ccc[c]c2c1 + [CH2]N                     399
C-C   tert-butyl radical, C[C](C)C + NCc1cccc2cc[c]cc12     414
N-H   CC(C)(C)c1ccc2cccc(C[NH])c2c1 + hydrogen atom, [H]    418
C-H   [CH2]C(C)(C)c1ccc2cccc(CN)c2c1 + hydrogen atom, [H]   428
C-H   CC(C)(C)c1[c]c2c(CN)cccc2cc1 + hydrogen atom, [H]     460
C-H   CC(C)(C)c1[c]cc2cccc(CN)c2c1 + hydrogen atom, [H]     466
C-H   CC(C)(C)c1ccc2cc[c]c(CN)c2c1 + hydrogen atom, [H]     470
C-H   CC(C)(C)c1ccc2c[c]cc(CN)c2c1 + hydrogen atom, [H]     471
C-H   CC(C)(C)c1c[c]c2cccc(CN)c2c1 + hydrogen atom, [H]     471
C-H   CC(C)(C)c1ccc2[c]ccc(CN)c2c1 + hydrogen atom, [H]     473

Sc1nc(Br)c[nH]1:

bond  radicals formed                          bond dissociation enthalpy (kJ/mol)
S-H   [S]c1nc(Br)c[nH]1 + hydrogen atom, [H]   316
N-H   SC1=NC(Br)=C[N]1 + hydrogen atom, [H]    354
C-Br  Sc1n[c]c[nH]1 + bromine atom, [Br]       356
C-S   sulfanyl radical, [SH] + Brc1c[nH][c]n1  385

COC(=O)c1cccc(C(=O)NCOC(C)=O)c1:

bond  radicals formed                                           bond dissociation enthalpy (kJ/mol)
C-O   [CH2]NC(=O)c1cccc(C(=O)OC)c1 + CC([O])=O                  357
C-O   methyl radical, [CH3] + CC(=O)OCNC(=O)c1cccc(C([O])=O)c1  369
C-C   COC(=O)c1cccc(C(=O)NCO[C]=O)c1 + methyl radical, [CH3]    398
C-N   COC(=O)c1cccc(C([NH])=O)c1 + [CH2]OC(C)=O                 411
C-H   [CH2]C(=O)OCNC(=O)c1cccc(C(=O)OC)c1 + hydrogen atom, [H]  412
C-N   COC(=O)c1cccc([C]=O)c1 + CC(=O)OC[NH]                     414
C-H   COC(=O)c1cccc(C(=O)N[CH]OC(C)=O)c1 + hydrogen atom, [H]   414
C-O   COC(=O)c1cccc(C(=O)NC[O])c1 + acetyl radical, C[C]=O      423
C-O   methoxy radical, C[O] + CC(=O)OCNC(=O)c1cccc([C]=O)c1     423
C-C   COC(=O)c1c[c]ccc1 + CC(=O)OCN[C]=O                        427
C-C   CO[C]=O + CC(=O)OCNC(=O)c1c[c]ccc1                        451
N-H   COC(=O)c1cccc(C(=O)[N]COC(C)=O)c1 + hydrogen atom, [H]    457
C-H   COC(=O)c1[c]c(C(=O)NCOC(C)=O)ccc1 + hydrogen atom, [H]    468
C-H   COC(=O)c1cc[c]c(C(=O)NCOC(C)=O)c1 + hydrogen atom, [H]    469
C-H   COC(=O)c1c[c]cc(C(=O)NCOC(C)=O)c1 + hydrogen atom, [H]    474
C-H   COC(=O)c1[c]ccc(C(=O)NCOC(C)=O)c1 + hydrogen atom, [H]    480

COC(=O)CC(C)P(C)(C)=O:

bond  radicals formed                                 bond dissociation enthalpy (kJ/mol)
C-P   C[CH]CC(=O)OC + C[P](C)=O                       348
C-C   [CH2]C(=O)OC + C[CH]P(C)(C)=O                   348
C-P   COC(=O)CC(C)[P](C)=O + methyl radical, [CH3]    359
C-C   COC(=O)C[CH]P(C)(C)=O + methyl radical, [CH3]   365
C-O   methyl radical, [CH3] + CC(CC([O])=O)P(C)(C)=O  369
C-H   COC(=O)[CH]C(C)P(C)(C)=O + hydrogen atom, [H]   386
C-C   CO[C]=O + [CH2]C(C)P(C)(C)=O                    390
C-H   COC(=O)C[C](C)P(C)(C)=O + hydrogen atom, [H]    396
C-H   [CH2]OC(=O)CC(C)P(C)(C)=O + hydrogen atom, [H]  416
C-O   methoxy radical, C[O] + CC(C[C]=O)P(C)(C)=O     421
C-H   [CH2]C(CC(=O)OC)P(C)(C)=O + hydrogen atom, [H]  421
C-H   [CH2]P(C)(=O)C(C)CC(=O)OC + hydrogen atom, [H]  430

c1csc(-c2ncccc2C2CCC2)c1:

bond  radicals formed                                    bond dissociation enthalpy (kJ/mol)
C-H   c1csc(-c2ncccc2[C]2CCC2)c1 + hydrogen atom, [H]    364
C-H   [CH]1CCC1c1cccnc1-c1cccs1 + hydrogen atom, [H]     419
C-H   [CH]1CC(c2cccnc2-c2cccs2)C1 + hydrogen atom, [H]   420
C-C   [c]1cccnc1-c1cccs1 + [CH]1CCC1                     424
C-H   [c]1ccc(C2CCC2)c(-c2cccs2)n1 + hydrogen atom, [H]  449
C-H   [c]1ccnc(-c2cccs2)c1C1CCC1 + hydrogen atom, [H]    466
C-H   [c]1ccsc1-c1ncccc1C1CCC1 + hydrogen atom, [H]      471
C-H   [c]1cnc(-c2cccs2)c(C2CCC2)c1 + hydrogen atom, [H]  474
C-H   [c]1csc(-c2ncccc2C2CCC2)c1 + hydrogen atom, [H]    482
C-C   [c]1cccs1 + [c]1ncccc1C1CCC1                       488
C-H   [c]1ccc(-c2ncccc2C2CCC2)s1 + hydrogen atom, [H]    490

C#Cc1cc(-c2ccccc2)oc1CO:

bond  radicals formed                                      bond dissociation enthalpy (kJ/mol)
C-O   C#Cc1cc(-c2ccccc2)oc1[CH2] + hydroxyl radical, [OH]  309
C-H   C#Cc1cc(-c2ccccc2)oc1[CH]O + hydrogen atom, [H]      324
O-H   C#Cc1cc(-c2ccccc2)oc1C[O] + hydrogen atom, [H]       446
C-C   C#Cc1[c]oc(-c2ccccc2)c1 + [CH2]O                     458
C-H   C#Cc1cc(-c2c[c]ccc2)oc1CO + hydrogen atom, [H]       472
C-H   C#Cc1cc(-c2[c]cccc2)oc1CO + hydrogen atom, [H]       472
C-H   C#Cc1cc(-c2cc[c]cc2)oc1CO + hydrogen atom, [H]       473
C-H   C#Cc1[c]c(-c2ccccc2)oc1CO + hydrogen atom, [H]       505
C-H   [C]#Cc1cc(-c2ccccc2)oc1CO + hydrogen atom, [H]       530
C-C   C#Cc1c[c]oc1CO + phenyl radical, [c]1ccccc1          536
C-C   [C]#C + OCc1[c]cc(-c2ccccc2)o1                       617

C[Si](C)(C)c1cccnc1S(C)(=O)=O:

bond  radicals formed                                         bond dissociation enthalpy (kJ/mol)
C-S   C[Si](C)(C)c1cccnc1[S](=O)=O + methyl radical, [CH3]    308
C-S   C[Si](C)(C)c1[c]nccc1 + C[S](=O)=O                      315
C-Si  methyl radical, [CH3] + C[Si](C)c1cccnc1S(C)(=O)=O      382
C-H   [CH2][Si](C)(C)c1cccnc1S(C)(=O)=O + hydrogen atom, [H]  423
C-H   [CH2]S(=O)(=O)c1ncccc1[Si](C)(C)C + hydrogen atom, [H]  440
C-Si  C[Si](C)C + CS(=O)(=O)c1[c]cccn1                        447
C-H   C[Si](C)(C)c1cc[c]nc1S(C)(=O)=O + hydrogen atom, [H]    453
C-H   C[Si](C)(C)c1[c]ccnc1S(C)(=O)=O + hydrogen atom, [H]    460
C-H   C[Si](C)(C)c1c[c]cnc1S(C)(=O)=O + hydrogen atom, [H]    474